Electron affinities of radicals, calculated (gas phase, 298.15 K, ±2 kJ/mol):

radical: anion | electron affinity (kJ/mol)
[C]#CCOC(=O)C(O)C#C: [C-]#CCOC(=O)C(O)C#C | 342.6
C#CCOC(=O)[C](O)C#C: C#CCOC(=O)[C-](O)C#C | 170.7
C#CCOC(=O)C([O])C#C: C#CCOC(=O)C([O-])C#C | 284.0
[C]#CC(O)C(=O)OCC#C: [C-]#CC(O)C(=O)OCC#C | 339.1
[C]#CCOC(=O)C(O)C#N: [C-]#CCOC(=O)C(O)C#N | 369.5
C#CCOC(=O)[C](O)C#N: C#CCOC(=O)[C-](O)C#N | 230.7
C#CCOC(=O)C([O])C#N: C#CCOC(=O)C([O-])C#N | 333.1
[C]#CCOC(=O)C(O)C(=O)OC: [C-]#CCOC(=O)C(O)C(=O)OC | 350.3
C#CCOC(=O)[C](O)C(=O)OC: C#CCOC(=O)[C-](O)C(=O)OC | 214.2
C#CCOC(=O)C([O])C(=O)OC: C#CCOC(=O)C([O-])C(=O)OC | 275.3
[C]#CCOC(=O)C(O)C(C)C: [C-]#CCOC(=O)C(O)C(C)C | 340.6
C#CCOC(=O)[C](O)C(C)C: C#CCOC(=O)[C-](O)C(C)C | 130.3
C#CCOC(=O)C([O])C(C)C: C#CCOC(=O)C([O-])C(C)C | 241.2